Tautomers, computed (isolated molecules, 298.15 K, from a machine-learned potential, ±0.5 kcal/mol):

tautomer A: tautomer B, ΔH (A to B) (kcal/mol), ΔG (A to B) (kcal/mol), B at equilibrium (%)
- OC(O)=CC1CC1C1CO1: O=C(O)CC1CC1C1CO1, -22.6, -22.8, >99
- C=C(O)OCc1ccc(Cl)cc1: CC(=O)OCc1ccc(Cl)cc1, -26.4, -26.7, >99
- CCC1CC=C(O)C(Cl)C1: CCC1CCC(=O)C(Cl)C1, -8.0, -8.1, >99
- CCC1CCC(O)=C(Cl)C1: CCC1CCC(=O)C(Cl)C1, -5.0, -5.1, >99